Conformers, calculated (gas phase, atoms numbered as in the SMILES, hydrogens last, machine-learned potential, ±0.004 eV)

**CC(=O)[C@@H]1C[C@H]1/C=C\C(=O)O**

{"conformer": "1", "shape": "C1-C2-C4-C5 -158°; C5-C6-C7-C8 -151°; C7-C8-C9-O10 -2°; C8-C9-O11-H21 180°", "delta_e_ev": 0.000}
{"conformer": "2", "shape": "C1-C2-C4-C5 -160°; C5-C6-C7-C8 -153°; C7-C8-C9-O10 0°; C8-C9-O11-H21 180°", "delta_e_ev": 0.000}
{"conformer": "3", "shape": "C1-C2-C4-C5 -154°; C5-C6-C7-C8 -152°; C7-C8-C9-O10 179°; C8-C9-O11-H21 180°", "delta_e_ev": 0.043}
{"conformer": "4", "shape": "C1-C2-C4-C5 -145°; C5-C6-C7-C8 34°; C7-C8-C9-O10 3°; C8-C9-O11-H21 180°", "delta_e_ev": 0.122}

**CC(=O)[C@@H]1C[C@@H]1/C=C/C(C)(C)C**

{"conformer": "1", "shape": "C1-C2-C4-C5 -166°; C5-C6-C7-C8 150°; C7-C8-C9-C10 -120°", "delta_e_ev": 0.000}
{"conformer": "2", "shape": "C1-C2-C4-C5 -176°; C5-C6-C7-C8 13°; C7-C8-C9-C10 119°", "delta_e_ev": 0.069}

**CC(=O)[C@@H]1C[C@H]1/C=C/C(C)(C)C**

{"conformer": "1", "shape": "C1-C2-C4-C5 -151°; C5-C6-C7-C8 -23°; C7-C8-C9-C10 121°", "delta_e_ev": 0.000}
{"conformer": "2", "shape": "C1-C2-C4-C5 -147°; C5-C6-C7-C8 93°; C7-C8-C9-C10 121°", "delta_e_ev": 0.020}
{"conformer": "3", "shape": "C1-C2-C4-C5 -151°; C5-C6-C7-C8 28°; C7-C8-C9-C10 123°", "delta_e_ev": 0.032}
{"conformer": "4", "shape": "C1-C2-C4-C5 -153°; C5-C6-C7-C8 54°; C7-C8-C9-C10 -1°", "delta_e_ev": 0.038}
{"conformer": "5", "shape": "C1-C2-C4-C5 24°; C5-C6-C7-C8 98°; C7-C8-C9-C10 121°", "delta_e_ev": 0.106}

**CC(=O)[C@@H]1C[C@@H]1/C=C\C(C)C**

{"conformer": "1", "shape": "C1-C2-C4-C5 -168°; C5-C6-C7-C8 152°; C7-C8-C9-C10 -111°", "delta_e_ev": 0.000}
{"conformer": "2", "shape": "C1-C2-C4-C5 -170°; C5-C6-C7-C8 156°; C7-C8-C9-C10 -117°", "delta_e_ev": 0.000}
{"conformer": "3", "shape": "C1-C2-C4-C5 -170°; C5-C6-C7-C8 152°; C7-C8-C9-C10 114°", "delta_e_ev": 0.000}
{"conformer": "4", "shape": "C1-C2-C4-C5 -166°; C5-C6-C7-C8 43°; C7-C8-C9-C10 -109°", "delta_e_ev": 0.084}

**CC(=O)[C@@H]1C[C@H]1/C=C\C(C)C**

{"conformer": "1", "shape": "C1-C2-C4-C5 -151°; C5-C6-C7-C8 -151°; C7-C8-C9-C10 115°", "delta_e_ev": 0.000}
{"conformer": "2", "shape": "C1-C2-C4-C5 -152°; C5-C6-C7-C8 -152°; C7-C8-C9-C10 125°", "delta_e_ev": 0.000}
{"conformer": "3", "shape": "C1-C2-C4-C5 -154°; C5-C6-C7-C8 149°; C7-C8-C9-C10 128°", "delta_e_ev": 0.052}
{"conformer": "4", "shape": "C1-C2-C4-C5 -148°; C5-C6-C7-C8 -53°; C7-C8-C9-C10 118°", "delta_e_ev": 0.071}
{"conformer": "5", "shape": "C1-C2-C4-C5 -151°; C5-C6-C7-C8 -159°; C7-C8-C9-C10 -59°", "delta_e_ev": 0.112}